Proton affinities, computed (gas phase, 298.15 K, ±0.02 eV)

C=C(C)CSCC(C)C:

| ion formed | atom | proton affinity (eV) |
| --- | --- | --- |
| C=C(C)C[SH+]CC(C)C | S | 8.937 |

C=C(C)CSCC(F)F:

| ion formed | atom | proton affinity (eV) |
| --- | --- | --- |
| C=C(C)C[SH+]CC(F)F | S | 8.493 |

C=C(C)CSCCl:

| ion formed | atom | proton affinity (eV) |
| --- | --- | --- |
| C=C(C)C[SH+]CCl | S | 8.330 |

C=CCCSCC:

| ion formed | atom | proton affinity (eV) |
| --- | --- | --- |
| C=CCC[SH+]CC | S | 9.014 |

C=CCCSCC=C:

| ion formed | atom | proton affinity (eV) |
| --- | --- | --- |
| C=CCC[SH+]CC=C | S | 8.899 |

C=CCSCC:

| ion formed | atom | proton affinity (eV) |
| --- | --- | --- |
| C=CC[SH+]CC | S | 8.818 |

C=CCSCC(=O)OC:

| ion formed | atom | proton affinity (eV) |
| --- | --- | --- |
| C=CCSCC(=[OH+])OC | O | 8.892 |
| C=CC[SH+]CC(=O)OC | S | 8.779 |
| C=CCSCC(=O)[OH+]C | O | 8.018 |

C=CCSCC(C)(C)C:

| ion formed | atom | proton affinity (eV) |
| --- | --- | --- |
| C=CC[SH+]CC(C)(C)C | S | 8.932 |